# Bonds broken and formed, calculated (gas phase, 298.15 K, bond dissociation enthalpies in kJ/mol, ±2 kJ/mol)

CNCC1CCOC1 + [H][H] (hydrogen) → C (methane) + NCC1CCOC1: ΔH -77.8 kJ/mol
  broken: C-N in CNCC1CCOC1 339.8, H-H in [H][H] (hydrogen) 435.4
  formed: C-H in C (methane) 438.0, N-H in NCC1CCOC1 415.0

CNCc1ncsn1 + Cl (hydrogen chloride) → ClCNCc1ncsn1 + [H][H] (hydrogen): ΔH 43.8 kJ/mol
  broken: C-H in CNCc1ncsn1 389.6, Cl-H in Cl (hydrogen chloride) 431.1
  formed: C-Cl in ClCNCc1ncsn1 341.5, H-H in [H][H] (hydrogen) 435.4